## Heats of reaction, computed (isolated molecules, 298.15 K, from a machine-learned potential, ±3 kJ/mol)

reaction: ΔH (kJ/mol), Gibbs energy of reaction (kJ/mol)
Cc1ccc2cc(O)oc2c1 + O[N+](=O)[O-] (nitric acid) -> Cc1cc([N+](=O)[O-])c2cc(O)oc2c1 + O (water): -131, -124
Cc1ccc2cc(O)oc2c1 + ClCl (chlorine) -> Cc1cc2oc(O)cc2cc1Cl + Cl (hydrogen chloride): -125, -120